# Computed bond strengths of CC(C)(C)c1ccc(C(N)=O)[nH]1 (gas phase, 298.15 K, some bonds left out, machine-learned potential, ±0.5 kcal/mol)

bond: radicals formed; bond dissociation enthalpy (kcal/mol)
C-C: [CH3] (methyl radical) + C[C](C)c1ccc(C(N)=O)[nH]1; 74.1
C-C: C[C](C)C (tert-butyl radical) + NC(=O)c1cc[c][nH]1; 108.1
C-C: CC(C)(C)c1cc[c][nH]1 + N[C]=O; 113.2
C-N: CC(C)(C)c1ccc([C]=O)[nH]1 + [NH2] (amino radical); 99.2
C-H: [CH2]C(C)(C)c1ccc(C(N)=O)[nH]1 + [H] (hydrogen atom); 102.2
C-H: CC(C)(C)c1c[c]c(C(N)=O)[nH]1 + [H] (hydrogen atom); 118.5
N-H: CC(C)(C)c1ccc(C([NH])=O)[nH]1 + [H] (hydrogen atom); 110.3
N-H: CC(C)(C)C1=CC=C(C(N)=O)[N]1 + [H] (hydrogen atom); 92.2